# Computed conformers (gas phase, atoms numbered as in the SMILES, hydrogens last, from a machine-learned potential, ±0.1 kcal/mol)

## C=C[C@H](OC(C)=O)S/C=C\CCO

conformer: shape | ΔE (kcal/mol)
1: C1-C2-C3-O4 4°; C2-C3-O4-C5 138°; C3-O4-C5-C6 178°; C2-C3-S8-C9 -164°; C3-S8-C9-C10 -155° | 0.00
2: C1-C2-C3-O4 6°; C2-C3-O4-C5 153°; C3-O4-C5-C6 177°; C2-C3-S8-C9 48°; C3-S8-C9-C10 97° | 0.35
3: C1-C2-C3-O4 2°; C2-C3-O4-C5 136°; C3-O4-C5-C6 174°; C2-C3-S8-C9 -173°; C3-S8-C9-C10 -124° | 0.53
4: C1-C2-C3-O4 1°; C2-C3-O4-C5 153°; C3-O4-C5-C6 175°; C2-C3-S8-C9 55°; C3-S8-C9-C10 -171° | 1.08
5: C1-C2-C3-O4 1°; C2-C3-O4-C5 135°; C3-O4-C5-C6 175°; C2-C3-S8-C9 -167°; C3-S8-C9-C10 -151° | 1.20

## C=C[C@H](OC(C)=O)S/C=C/COC

1: C1-C2-C3-O4 5°; C2-C3-O4-C5 154°; C3-O4-C5-C6 174°; C2-C3-S8-C9 59°; C3-S8-C9-C10 135° | 0.00
2: C1-C2-C3-O4 -132°; C2-C3-O4-C5 144°; C3-O4-C5-C6 171°; C2-C3-S8-C9 173°; C3-S8-C9-C10 -113° | 0.28
3: C1-C2-C3-O4 -126°; C2-C3-O4-C5 139°; C3-O4-C5-C6 179°; C2-C3-S8-C9 -173°; C3-S8-C9-C10 -149° | 0.94
4: C1-C2-C3-O4 -115°; C2-C3-O4-C5 91°; C3-O4-C5-C6 -178°; C2-C3-S8-C9 58°; C3-S8-C9-C10 -142° | 1.59
5: C1-C2-C3-O4 7°; C2-C3-O4-C5 100°; C3-O4-C5-C6 180°; C2-C3-S8-C9 -167°; C3-S8-C9-C10 143° | 1.68

## C=C[C@H](OC(C)=O)S/C=C/N

1: C1-C2-C3-O4 1°; C2-C3-O4-C5 139°; C3-O4-C5-C6 171°; C2-C3-S8-C9 179°; C3-S8-C9-C10 -101° | 0.00
2: C1-C2-C3-O4 -133°; C2-C3-O4-C5 144°; C3-O4-C5-C6 171°; C2-C3-S8-C9 170°; C3-S8-C9-C10 -100° | 0.12
3: C1-C2-C3-O4 -122°; C2-C3-O4-C5 163°; C3-O4-C5-C6 176°; C2-C3-S8-C9 -131°; C3-S8-C9-C10 115° | 1.35
4: C1-C2-C3-O4 -117°; C2-C3-O4-C5 93°; C3-O4-C5-C6 -179°; C2-C3-S8-C9 -177°; C3-S8-C9-C10 111° | 1.74
5: C1-C2-C3-O4 -133°; C2-C3-O4-C5 150°; C3-O4-C5-C6 177°; C2-C3-S8-C9 -74°; C3-S8-C9-C10 -98° | 1.77

## C=C[C@H](OC(C)=O)S/C=C\N

1: C1-C2-C3-O4 -133°; C2-C3-O4-C5 159°; C3-O4-C5-C6 178°; C2-C3-S8-C9 -81°; C3-S8-C9-C10 -69°; hydrogen bond N11-H···O7 2.15 Å | 0.00
2: C1-C2-C3-O4 -2°; C2-C3-O4-C5 157°; C3-O4-C5-C6 177°; C2-C3-S8-C9 -85°; C3-S8-C9-C10 -77°; hydrogen bond N11-H···O7 2.07 Å | 0.78
3: C1-C2-C3-O4 -130°; C2-C3-O4-C5 136°; C3-O4-C5-C6 173°; C2-C3-S8-C9 176°; C3-S8-C9-C10 -96° | 1.19
4: C1-C2-C3-O4 140°; C2-C3-O4-C5 155°; C3-O4-C5-C6 176°; C2-C3-S8-C9 68°; C3-S8-C9-C10 98° | 1.64
5: C1-C2-C3-O4 -129°; C2-C3-O4-C5 136°; C3-O4-C5-C6 174°; C2-C3-S8-C9 175°; C3-S8-C9-C10 -104° | 1.89

## C=C[C@H](OC(C)=O)S/C=C/[S@@](C)=O

1: C1-C2-C3-O4 6°; C2-C3-O4-C5 155°; C3-O4-C5-C6 176°; C2-C3-S8-C9 57°; C3-S8-C9-C10 170° | 0.00
2: C1-C2-C3-O4 -125°; C2-C3-O4-C5 154°; C3-O4-C5-C6 175°; C2-C3-S8-C9 60°; C3-S8-C9-C10 -163° | 1.23
3: C1-C2-C3-O4 6°; C2-C3-O4-C5 98°; C3-O4-C5-C6 177°; C2-C3-S8-C9 -170°; C3-S8-C9-C10 172° | 1.68
4: C1-C2-C3-O4 -117°; C2-C3-O4-C5 95°; C3-O4-C5-C6 -177°; C2-C3-S8-C9 62°; C3-S8-C9-C10 -169° | 1.85
5: C1-C2-C3-O4 -121°; C2-C3-O4-C5 160°; C3-O4-C5-C6 177°; C2-C3-S8-C9 -143°; C3-S8-C9-C10 -157° | 2.35

## C=C[C@H](OC(C)=O)S/C=C\[S@](C)=O

1: C1-C2-C3-O4 2°; C2-C3-O4-C5 154°; C3-O4-C5-C6 176°; C2-C3-S8-C9 55°; C3-S8-C9-C10 -170° | 0.00
2: C1-C2-C3-O4 6°; C2-C3-O4-C5 143°; C3-O4-C5-C6 177°; C2-C3-S8-C9 -159°; C3-S8-C9-C10 -165° | 0.10
3: C1-C2-C3-O4 -130°; C2-C3-O4-C5 143°; C3-O4-C5-C6 174°; C2-C3-S8-C9 -180°; C3-S8-C9-C10 -114° | 0.47